**Calculated bonds broken and formed (gas phase, 298.15 K, bond dissociation enthalpies in kJ/mol, machine-learned potential, ±2 kJ/mol)**

OCC1CC1CCl + chlorine (ClCl) → OCCl + ClCC1CC1Cl
Broken: C-C in OCC1CC1CCl 405.4, Cl-Cl in chlorine (ClCl) 242.0
Formed: C-Cl in OCCl 348.1, C-Cl in ClCC1CC1Cl 381.4
ΔH = 647.4 - 729.5 = -82.1 kJ/mol

Nc1ccc2c(O)c[nH]c2c1 + hydrogen bromide (Br) → NBr + Oc1c[nH]c2ccccc12
Broken: N-C in Nc1ccc2c(O)c[nH]c2c1 431.9, Br-H in hydrogen bromide (Br) 364.7
Formed: N-Br in NBr 217.8, C-H in Oc1c[nH]c2ccccc12 472.9
ΔH = 796.6 - 690.7 = 105.9 kJ/mol

C=C(COC)COC=CCc1ccccc1 + hydrogen bromide (Br) → BrCc1ccccc1 + C=COCC(=C)COC
Broken: C-C in C=C(COC)COC=CCc1ccccc1 376.1, Br-H in hydrogen bromide (Br) 364.7
Formed: C-Br in BrCc1ccccc1 244.8, C-H in C=COCC(=C)COC 472.2
ΔH = 740.8 - 717.0 = 23.8 kJ/mol

CN(C=C[N+](=O)[O-])CBr + hydrogen sulfide (S) → O=[N+]([O-])C=CS + CNCBr
Broken: C-N in CN(C=C[N+](=O)[O-])CBr 438.6, S-H in hydrogen sulfide (S) 380.5
Formed: C-S in O=[N+]([O-])C=CS 377.7, N-H in CNCBr 417.5
ΔH = 819.1 - 795.2 = 23.9 kJ/mol